Proton affinities, computed (gas phase, 298.15 K, ±2 kJ/mol)

CC(=O)OCCC1CO1:

ion formed,atom,proton affinity (kJ/mol)
CC(=[OH+])OCCC1CO1,O,879.4

CC(=O)OCCCC(=O)O:

ion formed,atom,proton affinity (kJ/mol)
CC(=O)OCCCC(O)=[OH+],O,887.4
CC(=[OH+])OCCCC(=O)O,O,849.0

CC(=O)OCCCCO:

ion formed,atom,proton affinity (kJ/mol)
CC(=[OH+])OCCCCO,O,865.1

CC(=O)OCCCc1ccccc1:

ion formed,atom,proton affinity (kJ/mol)
CC(=[OH+])OCCCc1ccccc1,O,857.7
CC(=O)[OH+]CCCc1ccccc1,O,811.5

CC(=O)OCCOC(F)(F)F:

ion formed,atom,proton affinity (kJ/mol)
CC(=[OH+])OCCOC(F)(F)F,O,814.6
CC(=O)[OH+]CCOC(F)(F)F,O,743.6

CC(=O)OCCOS(=O)(=O)O:

ion formed,atom,proton affinity (kJ/mol)
CC(=[OH+])OCCOS(=O)(=O)O,O,815.8
CC(=O)OCCOS(=O)(O)=[OH+],O,791.1
CC(=O)[OH+]CCOS(=O)(=O)O,O,772.4

CC(=O)OCCOc1ccccc1:

ion formed,atom,proton affinity (kJ/mol)
CC(=[OH+])OCCOc1ccccc1,O,875.4
CC(=O)[OH+]CCOc1ccccc1,O,773.9

CC(=O)OCCS(C)(=O)=O:

ion formed,atom,proton affinity (kJ/mol)
CC(=O)OCCS(C)(=O)=[OH+],O,859.3

CC(=O)OCC[N+](=O)[O-]:

ion formed,atom,proton affinity (kJ/mol)
CC(=[OH+])OCC[N+](=O)[O-],O,820.6

CC(=O)OCCc1ccc(Cl)cc1:

ion formed,atom,proton affinity (kJ/mol)
CC(=[OH+])OCCc1ccc(Cl)cc1,O,842.1
CC(=O)[OH+]CCc1ccc(Cl)cc1,O,765.6

CC(=O)OCCc1ccc(N)cc1:

ion formed,atom,proton affinity (kJ/mol)
CC(=O)OCCc1ccc([NH3+])cc1,N,887.6
CC(=[OH+])OCCc1ccc(N)cc1,O,877.1
CC(=O)[OH+]CCc1ccc(N)cc1,O,797.7